**Electron affinities of radicals, calculated (gas phase, 298.15 K, ±2 kJ/mol)**

| radical | anion | electron affinity (kJ/mol) |
| --- | --- | --- |
| CCc1cccc(C(N)=O)c1[S] | CCc1cccc(C(N)=O)c1[S-] | 292 |
| CCc1cccc(C2CC2)c1[S] | CCc1cccc(C2CC2)c1[S-] | 236 |